Effects of one substituent, computed (isolated molecules, 298.15 K, ±2 kJ/mol)

Bond dissociation enthalpy:

substituent    molecule                 product                         bond dissociation enthalpy (kJ/mol)
H              CC(=O)OCN(C)C=O          [CH2]OC(C)=O + C[N]C=O          400.2
mercapto       CC(=O)OCN(C=O)CS         [CH2]OC(C)=O + O=C[N]CS         402.3
chloromethyl   CC(=O)OCN(C=O)CCCl       [CH2]OC(C)=O + O=C[N]CCCl       406.9
hydroxymethyl  CC(=O)OCN(C=O)CCO        [CH2]OC(C)=O + O=C[N]CCO        397.8
4-pyridyl      CC(=O)OCN(C=O)Cc1ccncc1  [CH2]OC(C)=O + O=C[N]Cc1ccncc1  413.0

Exchange of bromine for chlorine with Cl:

substituent  molecule               product                     reaction enthalpy (kJ/mol)
phenyl       BrC(Cc1ccccc1)c1ccco1  ClC(Cc1ccccc1)c1ccco1 + Br  10.6
acetyl       CC(=O)CC(Br)c1ccco1    CC(=O)CC(Cl)c1ccco1 + Br    10.8
carboxy      O=C(O)CC(Br)c1ccco1    O=C(O)CC(Cl)c1ccco1 + Br    10.4
propargyl    C#CCCC(Br)c1ccco1      C#CCCC(Cl)c1ccco1 + Br      10.6
hydroxy      OCC(Br)c1ccco1         OCC(Cl)c1ccco1 + Br         10.7

Proton affinity:

substituent      molecule                 product                      proton affinity (kJ/mol)
benzyl           NCc1c[nH]c(Cc2ccccc2)n1  NCc1c[nH]c(Cc2ccccc2)[nH+]1  1007.4
chloro           NCc1c[nH]c(Cl)n1         NCc1c[nH]c(Cl)[nH+]1         952.4
ethynyl          C#Cc1nc(CN)c[nH]1        C#Cc1[nH]cc(CN)[nH+]1        974.2
methoxycarbonyl  COC(=O)c1nc(CN)c[nH]1    COC(=O)c1[nH]cc(CN)[nH+]1    969.4
methoxy          COc1nc(CN)c[nH]1         COc1[nH]cc(CN)[nH+]1         975.5